# Enthalpies of isomers (calculated, gas phase, 298.15 K)

## C10H14F2N6O3S2 (±0.3 kcal/mol)

isomer: relative enthalpy (kcal/mol)
- COC(=O)n1nnc(/N=C(/C(F)F)[C@@H]2N[C@H]2[C@@H](S)[C@H](O)SC)n1: 0.0
- COC(=O)n1nnc(/N=C(/C(F)F)[C@@H]2N[C@@H]2[C@H](S)[C@@H](O)SC)n1: 0.4
- COC(=O)n1nnc(/N=C(/C(F)F)[C@@H]2N[C@@H]2[C@H](S)[C@H](O)SC)n1: 1.0
- COC(=O)n1nnc(/N=C(\C(F)F)[C@@H]2N[C@@H]2[C@H](S)[C@@H](O)SC)n1: 1.3

## C13H13ClN6O3 (±0.3 kcal/mol)

- O=[N+]([O-])c1cocc1/N=N/c1cn(/C(Cl)=N/C2CCCC2)cn1: 0.0
- O=[N+]([O-])c1cocc1/N=N/c1cn(/C(Cl)=N\C2CCCC2)cn1: 5.5
- O=[N+]([O-])c1cocc1/N=N\c1cn(/C(Cl)=N\C2CCCC2)cn1: 11.9

## C12H15NS (±0.6 kcal/mol)

- CC(C)(C)c1cc2cccc(S)c2[nH]1: 0.0
- N#CC#C[C@@H]1CCCS[C@H]2CCC[C@@H]12: 54.5

## C8H14F3P (±0.2 kcal/mol)

- CP(C)[C@@H]1[C@@H](F)CC[C@H]1C(F)F: 0.0
- CP(C)[C@@H]1[C@@H](C(F)F)CC[C@@H]1F: 1.4
- CP(C)[C@@H]1[C@H](F)CC[C@@H]1C(F)F: 3.1
- CP(C)[C@H]1[C@@H](C(F)F)CC[C@@H]1F: 3.3

## C15H20F3NO3 (±0.3 kcal/mol)

- C[C@@H](c1cocn1)[C@@H]1[C@H]2CCC[C@@H]2COC[C@H]1OC(F)(F)F: 0.0
- C[C@@H](c1cocn1)[C@@H]1[C@H]2CCC[C@H]2COC[C@@H]1OC(F)(F)F: 0.6
- C[C@@H](c1cocn1)[C@@H]1[C@H]2CCC[C@@H]2COC[C@@H]1OC(F)(F)F: 0.9
- C[C@@H](c1cocn1)[C@@H]1[C@@H]2CCC[C@@H]2COC[C@@H]1OC(F)(F)F: 1.8

## C7H11F3O4 (±0.6 kcal/mol)

- CC(=O)O[C@@H](CCO)COC(F)(F)F: 0.0
- C[C@@H](CCO)OC(=O)COC(F)(F)F: 5.4
- COC(CC(F)(F)F)(OC)OC(C)=O: 10.3
- COC[C@@H](COC(F)(F)F)OC(C)=O: 11.8
- CO[C@@](O)(COC(F)(F)F)CC(C)=O: 12.3
- COC[C@@H](C)OC(=O)COC(F)(F)F: 16.3
- COC(COC(C)=O)(OC)C(F)(F)F: 20.6
- COC(=O)C(CC(F)(F)F)(OC)OC: 22.5
- CC(=O)CCOCOCOC(F)(F)F: 24.1
- CCO[C@@H]1O[C@@H](OC)O[C@H]1C(F)(F)F: 25.0
- COC(COC(F)(F)F)(OC)C(C)=O: 28.3